**Conformers, computed (isolated molecules, atoms numbered as in the SMILES, hydrogens last, from a machine-learned potential, ±0.004 eV)**

CC(=O)[C@@]1(O)SC[C@H]1O

conformer: shape | energy above the lowest (eV)
1: C1-C2-C4-O5 -38°; C2-C4-O5-H13 175°; C7-C8-O9-H17 63°; hydrogen bond O9-H···O3 2.00 Å | 0.000
2: C1-C2-C4-O5 172°; C2-C4-O5-H13 11°; C7-C8-O9-H17 -160°; hydrogen bond O5-H···O3 1.92 Å | 0.027

CC(=O)[C@@]1(OC(=O)[C@H]2[C@@H](S)[C@]2(F)C(C)(C)C)CCNC1

1: C1-C2-C4-O5 26°; C2-C4-O5-C6 63°; C4-O5-C6-O7 -3°; O5-C6-C8-C9 146°; C8-C9-S10-H26 39° | 0.000
2: C1-C2-C4-O5 -24°; C2-C4-O5-C6 -65°; C4-O5-C6-O7 4°; O5-C6-C8-C9 -35°; C8-C9-S10-H26 55° | 0.033
3: C1-C2-C4-O5 34°; C2-C4-O5-C6 -170°; C4-O5-C6-O7 1°; O5-C6-C8-C9 162°; C8-C9-S10-H26 32°; hydrogen bond N19-H···O7 2.28 Å | 0.073
4: C1-C2-C4-O5 24°; C2-C4-O5-C6 63°; C4-O5-C6-O7 -1°; O5-C6-C8-C9 28°; C8-C9-S10-H26 159° | 0.078
5: C1-C2-C4-O5 -29°; C2-C4-O5-C6 -61°; C4-O5-C6-O7 1°; O5-C6-C8-C9 -134°; C8-C9-S10-H26 -54° | 0.089

CC(=O)C1(OC(=O)c2cc(S(C)(=O)=O)sn2)CCSCC1

1: C1-C2-C4-O5 146°; C2-C4-O5-C6 -53°; C4-O5-C6-O7 -2°; O5-C6-C8-C9 -176°; C9-C10-S11-C12 85°; C2 on C4 equatorial; O5 on C4 axial | 0.000
2: C1-C2-C4-O5 -148°; C2-C4-O5-C6 54°; C4-O5-C6-O7 2°; O5-C6-C8-C9 172°; C9-C10-S11-C12 85°; C2 on C4 equatorial; O5 on C4 axial | 0.016
3: C1-C2-C4-O5 -147°; C2-C4-O5-C6 54°; C4-O5-C6-O7 5°; O5-C6-C8-C9 14°; C9-C10-S11-C12 89°; C2 on C4 equatorial; O5 on C4 axial | 0.050
4: C1-C2-C4-O5 -34°; C2-C4-O5-C6 -56°; C4-O5-C6-O7 5°; O5-C6-C8-C9 -4°; C9-C10-S11-C12 -90°; C2 on C4 axial; O5 on C4 equatorial | 0.102
5: C1-C2-C4-O5 59°; C2-C4-O5-C6 -178°; C4-O5-C6-O7 -3°; O5-C6-C8-C9 169°; C9-C10-S11-C12 84°; C2 on C4 axial; O5 on C4 equatorial | 0.170

CC(=O)[C@@]1(O[C@H](C)CN)NCNC[C@@H]1[Si](C)(C)CS

1: C1-C2-C4-O5 66°; C2-C4-O5-C6 62°; C4-O5-C6-C7 -115°; O5-C6-C8-N9 65°; C6-C8-N9-H29 -66°; C2 on C4 axial; O5 on C4 equatorial; Si15 on C14 axial | 0.000
2: C1-C2-C4-O5 48°; C2-C4-O5-C6 78°; C4-O5-C6-C7 -61°; O5-C6-C8-N9 -65°; C6-C8-N9-H29 70°; C2 on C4 axial; O5 on C4 equatorial; Si15 on C14 axial | 0.005
3: C1-C2-C4-O5 65°; C2-C4-O5-C6 62°; C4-O5-C6-C7 -122°; O5-C6-C8-N9 178°; C6-C8-N9-H29 162°; C2 on C4 axial; O5 on C4 equatorial; Si15 on C14 axial | 0.042
4: C1-C2-C4-O5 60°; C2-C4-O5-C6 61°; C4-O5-C6-C7 -127°; O5-C6-C8-N9 -174°; C6-C8-N9-H29 73°; C2 on C4 axial; O5 on C4 equatorial; Si15 on C14 axial | 0.063
5: C1-C2-C4-O5 -91°; C2-C4-O5-C6 60°; C4-O5-C6-C7 -113°; O5-C6-C8-N9 61°; C6-C8-N9-H29 75°; C2 on C4 axial; O5 on C4 equatorial; Si15 on C14 axial | 0.151